Enthalpies of isomers (calculated, isolated molecules, 298.15 K)

**C19H18F2O2S (±0.3 kcal/mol)**

isomer	enthalpy above the lowest of these (kcal/mol)
Cc1cc(C(F)F)cc2cc(OC(=O)[C@@]34CCCC[C@H]3S4)ccc12	29.2
Cc1cc(C(F)F)cc2cc(OC(=O)[C@@]34CCCC[C@@H]3S4)ccc12	0.0

**C5H11BBrN5O3Si (±0.3 kcal/mol)**

isomer	enthalpy above the lowest of these (kcal/mol)
C[Si](C)(C)OB(O)n1nnc(/C(Br)=N\O)n1	3.8
C[Si](C)(C)OB(O)n1nnc(/C(Br)=N/O)n1	0.0

**C12H15NO2 (±0.2 kcal/mol)**

isomer	enthalpy above the lowest of these (kcal/mol)
NC(=O)[C@@H]1CCC[C@@H](c2ccccc2)O1	1.5
NC(=O)[C@@H]1CCC[C@H](c2ccccc2)O1	0.0

**C11H23ClN2O (±0.2 kcal/mol)**

isomer	enthalpy above the lowest of these (kcal/mol)
CNCN(C)[C@@H](C)O[C@H]1CCC[C@@H](Cl)C1	0.8
CNCN(C)[C@@H](C)O[C@@H]1CCC[C@@H](Cl)C1	0.1
CNCN(C)[C@@H](C)O[C@@H]1CCC[C@H](Cl)C1	0.1
CNCN(C)[C@@H](C)O[C@H]1CCC[C@H](Cl)C1	0.0

**C17H28FNO2Si (±0.3 kcal/mol)**

isomer	enthalpy above the lowest of these (kcal/mol)
C#C[C@@](C)(/C=C/O[C@@H]1C[C@@H]([Si](C)(C)C)[C@@H](/C=N/O)[C@@H]1C)CF	4.0
C#C[C@@](C)(/C=C/O[C@@H]1C[C@@H]([Si](C)(C)C)[C@H](/C=N/O)[C@@H]1C)CF	2.7
C#C[C@@](C)(/C=C/O[C@H]1C[C@H]([Si](C)(C)C)[C@@H](/C=N/O)[C@H]1C)CF	2.4
C#C[C@@](C)(/C=C/O[C@H]1C[C@@H]([Si](C)(C)C)[C@H](/C=N\O)[C@H]1C)CF	0.0

**C9H17FN2O2 (±0.6 kcal/mol)**

isomer	enthalpy above the lowest of these (kcal/mol)
C[C@@]1(/C=C/NO)CCC[C@H](NO)[C@H]1F	60.3
COC(=O)CN(C)[C@@]1(F)C[C@@H]1N(C)C	20.1
COC(=O)[C@@H]1CC[C@@H](F)C[C@@H](NN)C1	0.0

**C8H9F3N4O2 (±0.7 kcal/mol)**

isomer	enthalpy above the lowest of these (kcal/mol)
CN(C)c1nncc(/C=N/O)c1OC(F)(F)F	74.8
O=CCN1c2[nH]nnc2C[C@@H]1COC(F)(F)F	50.4
NC(=O)[C@@H]1C[C@H](OC(F)(F)F)Cc2nn[nH]c21	0.0

**C6H9BrO2 (±0.19 kcal/mol)**

isomer	enthalpy above the lowest of these (kcal/mol)
O=C1CC[C@@H](O)C[C@H]1Br	1.4
O=C1CC[C@@H](O)C[C@@H]1Br	0.0